**Bonds broken and formed, calculated (isolated molecules, 298.15 K, bond dissociation enthalpies in kJ/mol, machine-learned potential, ±1.9 kJ/mol)**

CCn1ncnn1 + hydrogen bromide, Br -> BrCCn1ncnn1 + hydrogen, [H][H]
Broken: C-H in CCn1ncnn1 432.8, Br-H in hydrogen bromide, Br 364.7
Formed: C-Br in BrCCn1ncnn1 295.5, H-H in hydrogen, [H][H] 435.4
ΔH = 797.5 - 730.9 = 66.6 kJ/mol